**Calculated bonds broken and formed (gas phase, 298.15 K, bond dissociation enthalpies in kJ/mol, ±1.8 kJ/mol)**

OCC=CS + O (water) → OO (hydrogen peroxide) + CC=CS; broken O-C in OCC=CS 321, O-H in O (water) 496; formed O-O in OO (hydrogen peroxide) 210, C-H in CC=CS 353; ΔH 817 - 563 = 254 kJ/mol